Calculated geometry (gas phase, Å, at the energy minimum)

**O=C(/C=C/[C@@H](O)c1ccc([N+](=O)[O-])cc1)[N+](=O)[O-], C10H8N2O6**

Rotational constants (GHz): 0.954, 0.149, 0.144

26
O=C(/C=C/[C@@H](O)c1ccc([N+](=O)[O-])cc1)[N+](=O)[O-]
C 0.7369 1.6697 0.2095
O -1.0844 -5.0184 -0.5145
N -0.8037 -4.5279 0.5683
H -1.0800 -0.3278 -1.2881
H -0.4625 1.4855 1.9290
H -0.2410 -3.0997 2.7288
H -2.4211 1.4776 0.6366
H -1.2043 -2.8197 -1.4204
O 3.1504 2.5590 -1.0361
C -0.9688 -2.3167 -0.4961
O -1.6155 1.8172 0.2408
C -0.5924 -0.3169 0.8013
H -0.1381 2.8780 -1.2975
H 1.6688 1.3019 0.6236
C -0.4175 -2.4783 1.8655
C -0.5161 1.1962 0.8724
H -0.1259 -0.6125 2.8758
C 0.7579 2.4865 -0.8485
N 1.9737 3.7971 -2.6452
O 3.0211 4.2435 -3.0569
C -0.7266 -3.0621 0.6492
O 0.8593 3.9953 -3.1087
C 2.0623 2.8607 -1.3978
C -0.8951 -0.9349 -0.4129
O -0.5821 -5.1618 1.5887
C -0.3553 -1.0912 1.9330

**N#CCSCC(F)(F)F, C4H4F3NS**

Rotational constants (GHz): 2.200, 0.937, 0.794

13
N#CCSCC(F)(F)F
H -1.0047 -0.0850 1.9820
H -0.7019 -1.0857 0.5569
H 1.2730 0.5666 -1.3632
H 2.7697 0.1016 -0.5426
C 1.4040 -1.4557 -0.8525
F -1.1244 0.9262 -1.1218
F -1.5681 2.0705 0.6489
C -0.6321 -0.0760 0.9599
N 1.1111 -2.5581 -1.0436
F -2.7757 0.3609 0.1437
C -1.5259 0.8346 0.1540
S 1.0817 0.4540 1.0551
C 1.6932 -0.0538 -0.5767

**CO/C(Cc1cccs1)=N\CC(F)F, C9H11F2NOS**

Rotational constants (GHz): 1.176, 0.283, 0.249

25
CO/C(Cc1cccs1)=N\CC(F)F
H 1.5166 -2.2677 -3.0728
H -2.0683 -0.9387 0.4173
C 0.2961 -1.3163 -1.4873
H -0.4780 -1.8165 -4.7215
C -0.9433 -0.7471 -1.3965
H 0.0597 3.2675 -0.8882
H 1.6645 0.9479 1.9191
C 0.5909 -1.7870 -2.7978
H -0.3753 1.7438 -1.6910
C -0.5834 0.5013 0.7120
F 2.3032 0.1354 4.3291
C 1.4372 -0.4745 3.4744
F 2.1521 -1.3980 2.7794
S -1.7507 -0.7837 -2.9141
H 0.6853 -1.0021 4.0578
C -0.4298 -1.5654 -3.6758
N -0.1801 -0.1000 1.7520
C 0.8564 0.5447 2.5333
C -0.5320 2.3621 -0.8095
O -0.0699 1.7080 0.3704
C -1.6002 -0.1576 -0.1780
H 0.9644 -1.3978 -0.6425
H 0.4458 1.3647 3.1264
H -2.3768 0.5479 -0.4739
H -1.5843 2.6294 -0.7223

**F[C@@H]1CCO[C@H]1C(F)(F)F, C5H6F4O**

Rotational constants (GHz): 2.152, 1.067, 0.920

16
F[C@@H]1CCO[C@H]1C(F)(F)F
F 0.0065 0.0886 2.2284
H -0.9636 -2.1055 0.7666
O 0.3335 -1.2170 -0.5839
C -0.1634 0.5413 0.9258
C -0.9916 -1.4133 -0.0769
F 0.4397 1.3750 -1.7316
H -2.2387 -0.0356 1.1008
C -1.4452 -0.0313 0.3590
H -1.5847 -1.8426 -0.8787
F 2.0907 1.8634 -0.4313
F 2.2690 0.2443 -1.8443
C 0.9153 -0.1031 0.0551
H 1.7653 -0.3974 0.6734
H -0.1155 1.6268 0.9478
C 1.4339 0.8480 -1.0070
H -1.7513 0.5583 -0.5033

**O=P(O)(O)O/C=C/c1ccco1, C6H7O5P**

Rotational constants (GHz): 2.775, 0.316, 0.303

19
O=P(O)(O)O/C=C/c1ccco1
C -0.1694 0.4923 0.7692
H 1.5932 -4.0359 -0.0660
H -2.3358 2.2617 1.7281
H -2.7625 1.9018 -2.5565
H -0.0671 0.5782 1.8415
H 0.6868 -0.3919 -0.9858
P 2.4667 -2.1081 0.1034
O 1.5693 -3.3152 0.5692
C -3.0359 2.4456 -0.4077
O -1.4199 1.1176 -1.1920
C -2.5042 1.8745 -1.5144
H -3.8954 3.0904 -0.3743
C -1.2591 1.2115 0.1579
H 4.4776 -1.7501 0.6910
O 2.7124 -2.0147 -1.3269
O 3.7309 -2.2518 1.0287
C -2.2238 2.0140 0.6875
O 1.7370 -0.8687 0.7619
C 0.6992 -0.2511 0.0854

**CC(=O)CC=C=Cc1ccc(C)cc1, C13H14O**

Rotational constants (GHz): 1.402, 0.304, 0.263

28
CC(=O)CC=C=Cc1ccc(C)cc1
C 2.4961 0.8180 2.0084
C -2.9198 -1.3635 -0.6973
H -3.6951 -1.1261 0.0332
C 1.7949 -1.1110 0.7810
C 3.3323 -1.4423 2.7518
C 2.5353 -0.5623 1.8318
H -1.3404 0.8716 -3.4589
H 3.7869 -2.2689 2.2082
C -0.7139 1.5285 -1.5961
C -3.0517 0.8215 -2.0441
H 3.0698 1.2688 2.8078
C 1.0332 -0.3106 -0.0554
H 1.8242 -2.1802 0.6133
H 2.6952 -1.8692 3.5275
H 0.4804 -0.7539 -0.8738
H -1.9772 -0.9858 -0.3009
C 0.9842 1.0740 0.1344
H 4.1235 -0.8802 3.2442
H -3.7299 1.2338 -2.7890
H 0.3085 3.0197 -0.5989
H 1.7175 2.6974 1.3278
H -2.8736 -2.4388 -0.8374
H -3.2555 1.2642 -1.0702
C -1.6182 1.0942 -2.4345
C 0.1690 1.9507 -0.7201
O -3.6500 -1.2915 -2.9681
C 1.7335 1.6263 1.1721
C -3.2591 -0.6840 -1.9970